# Geometry (calculated, isolated molecules, Å, at the energy minimum)

## C[C@@H](c1ccncn1)c1cc(/N=C/[C@H]2CCNC2)cs1, C15H18N4S

Rotational constants (GHz): 1.009, 0.102, 0.101

38
C[C@@H](c1ccncn1)c1cc(/N=C/[C@H]2CCNC2)cs1 C15H18N4S
H 4.3442 -2.8740 3.3520
S -1.4993 -1.5787 -1.4365
C -2.0197 -0.1139 -0.6902
H 6.0089 -0.6471 2.5241
C -2.9381 2.0174 -4.3030
H -2.1844 2.4340 -4.9587
H 4.1670 -2.1406 0.8490
C -3.6244 0.9616 -2.2974
H 3.5420 -0.0493 4.0619
H -1.0879 1.3780 0.5736
C 0.0737 -1.4455 -0.7712
C 2.0484 -0.7570 1.2768
H -4.8450 1.7480 -0.0463
C -5.1045 1.5321 -3.9227
C 4.5243 -1.1922 1.2601
H -1.5659 1.4434 -2.7403
C 3.4191 -0.9081 3.4042
C -2.5925 1.4750 -3.0752
H 1.7073 -1.7988 1.3484
H 5.2156 -1.7466 4.3863
H -3.7193 1.0475 1.1308
N 1.3643 0.1157 0.6501
H -3.1806 2.3299 0.0367
H 3.5062 0.6358 1.8550
C -3.4159 0.3908 -0.9112
N 5.4907 -1.4913 2.3107
C -3.8136 1.4468 0.1226
C 3.3467 -0.4385 1.9297
N -4.1969 2.0545 -4.7460
C 4.6523 -1.8329 3.4600
H 0.8331 -2.1749 -0.9989
H -6.1307 1.5470 -4.2655
H 2.5093 -1.4247 3.7118
H 4.9784 -0.6257 0.4506
C 0.1978 -0.3166 -0.0056
N -4.8917 0.9902 -2.7250
C -1.0040 0.4528 0.0244
H -4.1147 -0.4443 -0.8251

## C[C@@H](c1ccncn1)c1cc(/N=C\[C@H]2CCNC2)cs1, C15H18N4S

Rotational constants (GHz): 0.382, 0.279, 0.178

38
C[C@@H](c1ccncn1)c1cc(/N=C\[C@H]2CCNC2)cs1 C15H18N4S
C 0.5210 -0.9676 2.9416
C 2.4756 2.1506 -2.7536
C -2.4064 -2.7542 1.6745
C 1.5564 2.1251 -1.5315
H 1.4908 3.1416 -1.1379
H -0.4043 -3.6007 1.4341
H 0.1689 -1.1961 3.9481
H 2.0711 2.8312 -3.4991
N 1.6163 -0.3195 2.8618
C -1.5881 -0.5990 1.5910
C -1.7034 0.3093 -2.2441
H 0.1388 -0.2979 -1.3123
N -2.4601 -1.5258 0.8794
N -2.4089 1.2785 -2.8330
C 0.1511 1.7624 -1.9696
C 2.0414 1.2211 -0.4333
S 3.3179 0.0910 -0.6514
H -0.8046 -3.1782 3.0912
C 2.0645 0.0309 1.5693
H -1.3838 0.2891 0.9953
H 0.2452 -1.4516 0.8934
H -3.0134 -2.6797 2.5852
H -2.1966 -0.6449 -2.1112
H -3.4040 -1.1697 0.8045
H 3.4745 2.4844 -2.4768
N -0.5384 2.7407 -2.5689
H -2.3263 3.2387 -3.4481
C 3.0977 -0.5772 0.9109
H 2.5521 1.1583 -3.1997
C -0.4056 0.4997 -1.7956
C -0.9203 -2.8700 2.0522
H 3.7236 -1.3777 1.2663
H -2.0010 -0.2848 2.5619
C -0.3373 -1.4571 1.8131
H -2.7640 -3.6029 1.0957
H 0.6540 1.6809 1.1586
C -1.7737 2.4423 -2.9672
C 1.4791 1.0788 0.8051

## O=S(=O)(c1nnno1)[C@@H]1CCN[C@@H]2NCC[C@H]2C1, C9H15N5O3S

Rotational constants (GHz): 0.867, 0.220, 0.194

33
O=S(=O)(c1nnno1)[C@@H]1CCN[C@@H]2NCC[C@H]2C1 C9H15N5O3S
N -3.1677 0.9861 1.8587
C 2.2023 -1.7806 -1.3813
H 1.6406 -2.7007 -1.5377
H -0.5702 -1.0598 -1.8862
C 3.2151 -1.9153 -0.2393
C -3.6034 0.6781 0.6789
N -4.2692 1.5756 2.4566
C 1.8958 -0.1300 0.3960
O -2.9134 0.5488 -1.8137
H 1.3679 -0.6285 1.2284
C 0.5114 1.8219 0.8876
H -1.4371 2.1329 0.0860
H -0.2947 -1.9695 -0.4163
C 1.2961 -0.6088 -0.9434
H 2.2959 1.7688 -0.1143
H 4.1946 -2.2469 -0.5757
N 1.8420 1.2890 0.6537
H 2.7133 -1.5398 -2.3107
N 3.2758 -0.5570 0.2860
H 3.7548 -0.4882 1.1735
O -3.0810 -1.5486 -0.4953
O -4.8573 1.0064 0.4577
H -0.2701 1.7295 -1.1532
C -0.1792 -0.9845 -0.8688
C -0.5851 1.4882 -0.1376
H 0.6048 2.9052 0.9517
H -1.0513 -0.2832 0.9946
C -1.0157 0.0223 -0.0537
N -5.2559 1.6092 1.7012
H 0.1698 1.4784 1.8678
H 1.4150 0.2159 -1.6476
H 2.8465 -2.6337 0.5053
S -2.6907 -0.1809 -0.6090

## O=S(=O)(c1nnno1)[C@@H]1CCN[C@H]2NCC[C@H]2C1, C9H15N5O3S

Rotational constants (GHz): 0.696, 0.270, 0.216

33
O=S(=O)(c1nnno1)[C@@H]1CCN[C@H]2NCC[C@H]2C1 C9H15N5O3S
H 1.3294 -2.3092 -0.3053
C -1.1609 -1.1306 1.6617
H -0.0842 -1.5423 -1.0239
N 4.4473 1.4533 -2.4222
O 0.3553 3.0950 -2.1716
H -0.1083 -3.6848 1.1259
C -1.3993 1.6374 -0.2087
N -1.7178 -2.2795 0.9364
N 2.5526 0.4455 -2.0132
C 2.4424 1.6890 -1.6683
O 1.4004 3.3013 0.0714
N -1.9816 0.0620 1.5995
C 0.3178 -1.9636 -0.1032
H 0.9572 -1.3182 1.8151
N 3.8523 0.3632 -2.4837
H -0.9697 -3.7051 -0.4228
H -1.0597 -1.3446 2.7302
H -1.7879 2.0740 -1.1293
H -2.3338 -2.8296 1.5175
C 0.6977 0.4698 0.7424
C -0.6158 -3.0599 0.3796
H -2.3633 -0.2879 -0.4548
H -2.8149 -0.0872 2.1485
H 1.7751 0.4408 0.5692
C -2.3373 0.5353 0.2662
O 3.5274 2.4061 -1.8660
S 0.9705 2.5024 -1.0284
C 0.2594 -0.9610 1.0546
H -1.3633 2.4181 0.5529
C 0.0132 1.1118 -0.4648
H 0.0118 0.4415 -1.3267
H 0.5308 1.1045 1.6123
H -3.3427 0.9524 0.3096

## C1COC(C2CC2)=N1, C6H9NO

Rotational constants (GHz): 5.501, 1.412, 1.251

17
C1COC(C2CC2)=N1 C6H9NO
O 0.0179 0.6595 1.5071
H 1.4848 -0.7348 -1.8037
H -2.1164 2.0861 -0.3463
N -0.5776 0.6848 -0.6771
H 1.0790 -1.5761 1.1367
H -0.5157 2.7782 -0.5938
H 2.4089 -2.0574 -0.9331
C 0.0017 0.0780 0.2767
C -1.0587 1.9563 -0.1272
H -0.6538 -1.9176 -1.3943
H 0.2326 -3.2601 -0.5151
H -1.6882 1.7125 1.9690
C 0.1989 -2.2227 -0.8084
C -0.7823 1.8530 1.3820
C 1.4864 -1.5117 -1.0551
H -0.2129 2.6851 1.7857
C 0.6954 -1.2132 0.1967

## CCC[C@@]12CN(CCO)[C@@H]1CCN[C@H]2NC(=O)c1cccc(Br)c1, C18H26BrN3O2

Rotational constants (GHz): 0.480, 0.068, 0.066

50
CCC[C@@]12CN(CCO)[C@@H]1CCN[C@H]2NC(=O)c1cccc(Br)c1 C18H26BrN3O2
H 2.8223 -5.6632 3.4144
N -2.2572 0.2492 0.7774
H 1.6354 2.6553 0.7898
C 1.6693 -4.0269 4.1879
H -1.6752 3.8651 -2.9711
H -2.0291 -1.5380 -0.3631
H -1.9611 1.2283 -4.4734
H -2.7141 -0.4224 -2.4886
N -0.1035 -0.7845 1.1312
C -0.8195 2.5295 -0.7316
H 1.5478 0.0251 -0.7610
O -0.9859 -0.9501 3.2017
H -2.3358 2.8328 -5.1103
C -2.4470 0.1788 -1.6183
C -1.6894 2.2897 -4.4228
H -0.6490 1.1311 1.6953
C 1.9768 1.6338 0.6075
Br 2.0295 -4.4755 5.9854
H 1.7579 1.0681 1.5154
C 0.6226 -2.5886 2.5814
H 2.3328 -5.0873 1.0545
C -1.0169 0.7122 -1.7698
C 1.2088 1.0511 -0.5735
C -0.3127 1.1018 -0.4314
H -0.4278 0.0566 -2.4172
H 0.9240 -3.1447 0.5186
H 0.6373 -1.0808 0.5240
H 1.4658 1.6057 -1.4786
C 2.2079 -4.8089 3.1729
C 1.9348 -4.4759 1.8516
H -3.1473 1.0112 -1.5677
H 3.8455 0.6189 0.1987
C 3.4786 1.6333 0.3594
C -1.8798 2.7931 -3.0051
N -0.9049 2.1498 -2.1507
H -2.9194 2.6430 -2.6865
H -1.7972 2.7124 -0.2744
H -0.1444 3.3605 -0.5223
H 4.0210 2.0535 1.2047
O -0.3534 2.4782 -4.8446
C 1.1482 -3.3691 1.5528
H -3.6674 -0.9044 -0.2177
H 0.4426 -2.3264 4.6967
H -2.5633 -0.1311 1.6634
C -2.6245 -0.6152 -0.3359
H 0.1757 2.3507 -4.0481
C 0.8739 -2.9273 3.9100
C -0.2280 -1.3783 2.3422
C -0.8315 0.4607 0.8525
H 3.7271 2.2195 -0.5255